# Computed acidities (gas phase, 298.15 K, ±2 kJ/mol)

## CC(=O)COc1cccc(C=O)c1

ion formed	atom	deprotonation enthalpy (kJ/mol)
CC(=O)[CH-]Oc1cccc(C=O)c1	C	1470.5
[CH2-]C(=O)COc1cccc(C=O)c1	C	1481.3

## NC(=O)c1cnc(C(F)(F)F)nc1

ion formed	atom	deprotonation enthalpy (kJ/mol)
[NH-]C(=O)c1cnc(C(F)(F)F)nc1	N	1409.9

## C=C(c1cccc(SC2CC3NCCC3(C)S2)c1)[N+](=O)[O-]

ion formed	atom	deprotonation enthalpy (kJ/mol)
C=C(c1cccc(SC2CC3[N-]CCC3(C)S2)c1)[N+](=O)[O-]	N	1561.9

## N#CC1CCCC1C1CC1

ion formed	atom	deprotonation enthalpy (kJ/mol)
N#C[C-]1CCCC1C1CC1	C	1558.1

## N#CC(O)CCN

ion formed	atom	deprotonation enthalpy (kJ/mol)
N#CC([O-])CCN	O	1483.3
N#C[C-](O)CCN	C	1573.1